**Computed conformers (isolated molecules, atoms numbered as in the SMILES, hydrogens last, ±0.4 kJ/mol)**

NS(=O)(=O)[C@@]1(Cl)CC[C@H](CO)[C@@H](F)N1C#C[C@@H]1CCCCCN1

conformer,shape,energy above the lowest (kJ/mol)
1,H24-N1-S2-O3 176°; N1-S2-C5-Cl6 157°; C8-C9-C10-O11 174°; C9-C10-O11-H33 177°,0.00
2,H24-N1-S2-O3 40°; N1-S2-C5-Cl6 41°; C8-C9-C10-O11 60°; C9-C10-O11-H33 174°; hydrogen bond N1-H···N23 2.19 Å,0.95
3,H24-N1-S2-O3 16°; N1-S2-C5-Cl6 166°; C8-C9-C10-O11 175°; C9-C10-O11-H33 174°,6.95
4,H24-N1-S2-O3 178°; N1-S2-C5-Cl6 41°; C8-C9-C10-O11 -173°; C9-C10-O11-H33 -34°; hydrogen bond N1-H···N23 2.19 Å,7.36
5,H24-N1-S2-O3 -48°; N1-S2-C5-Cl6 116°; C8-C9-C10-O11 164°; C9-C10-O11-H33 53°; hydrogen bond N1-H···N23 2.05 Å,14.05

NS(=O)(=O)[C@@]1(Cl)CC[C@@H]1C(=O)O

conformer,shape,energy above the lowest (kJ/mol)
1,H13-N1-S2-O3 177°; N1-S2-C5-Cl6 54°; C8-C9-C10-O11 7°; C9-C10-O12-H20 179°,0.00
2,H13-N1-S2-O3 -149°; N1-S2-C5-Cl6 -53°; C8-C9-C10-O11 15°; C9-C10-O12-H20 7°; hydrogen bond O12-H···O4 1.93 Å,7.25
3,H13-N1-S2-O3 -13°; N1-S2-C5-Cl6 -61°; C8-C9-C10-O11 -17°; C9-C10-O12-H20 177°,8.26
4,H13-N1-S2-O3 -1°; N1-S2-C5-Cl6 55°; C8-C9-C10-O11 0°; C9-C10-O12-H20 178°,8.65
5,H13-N1-S2-O3 -13°; N1-S2-C5-Cl6 -66°; C8-C9-C10-O11 -1°; C9-C10-O12-H20 177°,10.78